Calculated conformers (isolated molecules, atoms numbered as in the SMILES, hydrogens last, machine-learned potential, ±0.1 kcal/mol)

C#C[C@]12NCO[C@@H]1[C@H](F)[C@H](C#Cc1nnsc1[N+](=O)[O-])CS2

conformer: shape | relative energy (kcal/mol)
- 1: S16-C17-N18-O19 -2°; C2 on C3 axial; N4 on C3 equatorial; O6 on C7 equatorial; F9 on C8 axial; C11 on C10 equatorial | 0.00
- 2: S16-C17-N18-O19 179°; C2 on C3 axial; N4 on C3 equatorial; O6 on C7 equatorial; F9 on C8 axial; C11 on C10 equatorial | 0.18
- 3: S16-C17-N18-O19 -179°; C2 on C3 axial; N4 on C3 equatorial; O6 on C7 equatorial; F9 on C8 axial; C11 on C10 equatorial | 0.20
- 4: S16-C17-N18-O19 2°; C2 on C3 axial; N4 on C3 equatorial; O6 on C7 equatorial; F9 on C8 axial; C11 on C10 equatorial | 0.29
- 5: S16-C17-N18-O19 -1°; C2 on C3 axial; N4 on C3 equatorial; O6 on C7 equatorial; F9 on C8 axial; C11 on C10 equatorial | 0.41

CC(C)c1ccccc1Sc1nncs1

- 1: C1-C2-C4-C5 -85°; C8-C9-S10-C11 -102°; C9-S10-C11-N12 -175° | 0.00
- 2: C1-C2-C4-C5 -55°; C8-C9-S10-C11 -112°; C9-S10-C11-N12 -138° | 0.24
- 3: C1-C2-C4-C5 56°; C8-C9-S10-C11 -109°; C9-S10-C11-N12 -5° | 0.34
- 4: C1-C2-C4-C5 -114°; C8-C9-S10-C11 -86°; C9-S10-C11-N12 -172° | 2.00

O=Cc1cncc(C2CC2)c1

- 1: O1-C2-C3-C4 180°; C6-C7-C8-C9 -145° | 0.00
- 2: O1-C2-C3-C4 -180°; C6-C7-C8-C9 35° | 0.51
- 3: O1-C2-C3-C4 180°; C6-C7-C8-C9 -127° | 1.28

C[C@H]1CN(C(=O)NC(N)=O)[C@H](F)[C@@H](C(=O)O)CN1C=O

- 1: C3-N4-C5-O6 3°; N4-C5-N7-C8 178°; C5-N7-C8-N9 -6°; N7-C8-N9-H28 13°; C11-C13-C14-O15 31°; hydrogen bond N9-H···O6 1.92 Å | 0.00
- 2: C3-N4-C5-O6 21°; N4-C5-N7-C8 -174°; C5-N7-C8-N9 9°; N7-C8-N9-H28 -175°; C11-C13-C14-O15 130°; hydrogen bond N9-H···O6 1.94 Å | 0.00
- 3: C3-N4-C5-O6 10°; N4-C5-N7-C8 178°; C5-N7-C8-N9 -5°; N7-C8-N9-H28 7°; C11-C13-C14-O15 -135°; hydrogen bond N9-H···O6 1.92 Å | 0.38
- 4: C3-N4-C5-O6 2°; N4-C5-N7-C8 178°; C5-N7-C8-N9 -6°; N7-C8-N9-H28 174°; C11-C13-C14-O15 -140°; hydrogen bond N9-H···O6 1.92 Å | 1.21
- 5: C3-N4-C5-O6 -6°; N4-C5-N7-C8 -55°; C5-N7-C8-N9 -160°; N7-C8-N9-H28 -23°; C11-C13-C14-O15 161° | 1.80

C[C@H]1CN(C(=O)NC(N)=O)[C@@H](F)[C@H](C(=O)O)CN1C=O

- 1: C3-N4-C5-O6 -3°; N4-C5-N7-C8 176°; C5-N7-C8-N9 -7°; N7-C8-N9-H28 11°; C11-C13-C14-O15 20°; hydrogen bond N9-H···O6 1.92 Å; hydrogen bond O16-H···O20 1.82 Å | 0.00
- 2: C3-N4-C5-O6 -15°; N4-C5-N7-C8 174°; C5-N7-C8-N9 -7°; N7-C8-N9-H28 174°; C11-C13-C14-O15 121°; hydrogen bond N9-H···O6 1.93 Å | 2.61
- 3: C3-N4-C5-O6 174°; N4-C5-N7-C8 179°; C5-N7-C8-N9 -2°; N7-C8-N9-H28 179°; C11-C13-C14-O15 -43°; hydrogen bond N9-H···O6 1.91 Å | 3.71
- 4: C3-N4-C5-O6 -5°; N4-C5-N7-C8 -178°; C5-N7-C8-N9 7°; N7-C8-N9-H28 -13°; C11-C13-C14-O15 44°; hydrogen bond N9-H···O6 1.92 Å; hydrogen bond O16-H···O20 1.72 Å | 5.01
- 5: C3-N4-C5-O6 4°; N4-C5-N7-C8 59°; C5-N7-C8-N9 168°; N7-C8-N9-H28 169°; C11-C13-C14-O15 17° | 6.01

C=Cc1c[nH]c(C(C)(C)C)n1

- 1: C1-C2-C3-C4 180°; N5-C6-C7-C8 -180° | 0.00
- 2: C1-C2-C3-C4 6°; N5-C6-C7-C8 128° | 0.91